**Calculated bonds broken and formed (isolated molecules, 298.15 K, bond dissociation enthalpies in kcal/mol, machine-learned potential, ±0.5 kcal/mol)**

NCC(=O)NCC1CC1 + water, O -> hydroxycyclopropane, OC1CC1 + CNC(=O)CN; broken C-C in NCC(=O)NCC1CC1 92.0, O-H in water, O 118.6; formed C-O in hydroxycyclopropane, OC1CC1 102.7, C-H in CNC(=O)CN 93.1; ΔH 210.6 - 195.8 = 14.8 kcal/mol

NCC(=O)NCCCl + methane, C -> CN(CCCl)C(=O)CN + hydrogen, [H][H]; broken N-H in NCC(=O)NCCCl 110.5, C-H in methane, C 104.7; formed N-C in CN(CCCl)C(=O)CN 89.7, H-H in hydrogen, [H][H] 104.1; ΔH 215.2 - 193.8 = 21.4 kcal/mol